# Conformers (calculated, gas phase, atoms numbered as in the SMILES, hydrogens last, ±0.4 kJ/mol)

## CC(=O)N[C@]1(/C=N/O)C[C@@H]1/C=N\O

| conformer | shape | energy above the lowest (kJ/mol) |
| --- | --- | --- |
| 1 | C1-C2-N4-C5 -176°; C2-N4-C5-C6 76°; N4-C5-C6-N7 146°; C6-N7-O8-H19 179°; C9-C10-C11-N12 -138°; hydrogen bond N4-H···O13 2.29 Å | 0.0 |
| 2 | C1-C2-N4-C5 -174°; C2-N4-C5-C6 157°; N4-C5-C6-N7 1°; C6-N7-O8-H19 180°; C9-C10-C11-N12 165° | 0.1 |
| 3 | C1-C2-N4-C5 11°; C2-N4-C5-C6 73°; N4-C5-C6-N7 -146°; C6-N7-O8-H19 -179°; C9-C10-C11-N12 -146° | 5.9 |

## CC(=O)N[C@]1(/C=N\O)C[C@H]1/C=N/O

| conformer | shape | energy above the lowest (kJ/mol) |
| --- | --- | --- |
| 1 | C1-C2-N4-C5 173°; C2-N4-C5-C6 -77°; N4-C5-C6-N7 -57°; C6-N7-O8-H19 -178°; C9-C10-C11-N12 -6° | 0.0 |
| 2 | C1-C2-N4-C5 -169°; C2-N4-C5-C6 73°; N4-C5-C6-N7 62°; C6-N7-O8-H19 176°; C9-C10-C11-N12 -147° | 1.5 |
| 3 | C1-C2-N4-C5 -169°; C2-N4-C5-C6 75°; N4-C5-C6-N7 62°; C6-N7-O8-H19 178°; C9-C10-C11-N12 -4° | 1.9 |

## CC(=O)N/C(=N/O)[C@]12c3nnsc3C[C@]1(C)O[C@]2(C#N)[N+](=O)[O-]

| conformer | shape | energy above the lowest (kJ/mol) |
| --- | --- | --- |
| 1 | C1-C2-N4-C5 13°; C2-N4-C5-N6 39°; C5-N6-O7-H28 -177°; N4-C5-C8-C9 111°; O17-C18-N21-O22 173° | 0.0 |
| 2 | C1-C2-N4-C5 -169°; C2-N4-C5-N6 69°; C5-N6-O7-H28 179°; N4-C5-C8-C9 120°; O17-C18-N21-O22 -6°; hydrogen bond N4-H···O22 2.21 Å | 1.2 |
| 3 | C1-C2-N4-C5 179°; C2-N4-C5-N6 145°; C5-N6-O7-H28 169°; N4-C5-C8-C9 -54°; O17-C18-N21-O22 -34° | 11.5 |

## CC(=O)N/C(=N/O)[C@]12c3nnsc3C[C@@]1(C)O[C@]2(C#N)[N+](=O)[O-]

| conformer | shape | energy above the lowest (kJ/mol) |
| --- | --- | --- |
| 1 | C1-C2-N4-C5 -172°; C2-N4-C5-N6 137°; C5-N6-O7-H28 178°; N4-C5-C8-C9 100°; O17-C18-N21-O22 111° | 0.0 |
| 2 | C1-C2-N4-C5 174°; C2-N4-C5-N6 -154°; C5-N6-O7-H28 -176°; N4-C5-C8-C9 -109°; O17-C18-N21-O22 -76° | 15.5 |
| 3 | C1-C2-N4-C5 175°; C2-N4-C5-N6 66°; C5-N6-O7-H28 -179°; N4-C5-C8-C9 -124°; O17-C18-N21-O22 156° | 21.4 |
| 4 | C1-C2-N4-C5 17°; C2-N4-C5-N6 39°; C5-N6-O7-H28 -175°; N4-C5-C8-C9 -111°; O17-C18-N21-O22 -37° | 24.1 |
| 5 | C1-C2-N4-C5 -175°; C2-N4-C5-N6 -114°; C5-N6-O7-H28 172°; N4-C5-C8-C9 7°; O17-C18-N21-O22 -173° | 25.4 |